Enthalpies of homolysis (calculated, gas phase, 298.15 K, some bonds left out, ±1.8 kJ/mol)

**CC=C(C)CC**

{"bond": "C-C", "radicals_formed": "[CH2]C(C)=CC + [CH3] (methyl radical)", "enthalpy_of_homolysis_kj_per_mol": 313.0}
{"bond": "C-H", "radicals_formed": "C[CH]C(C)=CC + [H] (hydrogen atom)", "enthalpy_of_homolysis_kj_per_mol": 356.7}
{"bond": "C-H", "radicals_formed": "[CH2]C=C(C)CC + [H] (hydrogen atom)", "enthalpy_of_homolysis_kj_per_mol": 358.5}
{"bond": "C-H", "radicals_formed": "[CH2]C(=CC)CC + [H] (hydrogen atom)", "enthalpy_of_homolysis_kj_per_mol": 365.2}
{"bond": "C-C", "radicals_formed": "C[C]=CC + [CH2]C (ethyl radical)", "enthalpy_of_homolysis_kj_per_mol": 404.2}
{"bond": "C-C", "radicals_formed": "CC=[C]CC + [CH3] (methyl radical)", "enthalpy_of_homolysis_kj_per_mol": 409.8}
{"bond": "C-C", "radicals_formed": "[CH3] (methyl radical) + [CH]=C(C)CC", "enthalpy_of_homolysis_kj_per_mol": 419.5}
{"bond": "C-H", "radicals_formed": "[CH2]CC(C)=CC + [H] (hydrogen atom)", "enthalpy_of_homolysis_kj_per_mol": 423.1}
{"bond": "C-H", "radicals_formed": "C[C]=C(C)CC + [H] (hydrogen atom)", "enthalpy_of_homolysis_kj_per_mol": 450.2}

**CC(=O)C1SC1(N)F**

{"bond": "C-C", "radicals_formed": "C[C]=O (acetyl radical) + NC1(F)[CH]S1", "enthalpy_of_homolysis_kj_per_mol": 338.5}
{"bond": "C-C", "radicals_formed": "[CH3] (methyl radical) + NC1(F)SC1[C]=O", "enthalpy_of_homolysis_kj_per_mol": 363.0}
{"bond": "C-H", "radicals_formed": "CC(=O)[C]1SC1(N)F + [H] (hydrogen atom)", "enthalpy_of_homolysis_kj_per_mol": 381.1}
{"bond": "C-H", "radicals_formed": "[CH2]C(=O)C1SC1(N)F + [H] (hydrogen atom)", "enthalpy_of_homolysis_kj_per_mol": 402.4}
{"bond": "C-N", "radicals_formed": "CC(=O)C1S[C]1F + [NH2] (amino radical)", "enthalpy_of_homolysis_kj_per_mol": 402.7}
{"bond": "C-F", "radicals_formed": "CC(=O)C1S[C]1N + [F] (fluorine atom)", "enthalpy_of_homolysis_kj_per_mol": 467.5}

**O=C(F)CCCl**

{"bond": "C-Cl", "radicals_formed": "[CH2]CC(=O)F + [Cl] (chlorine atom)", "enthalpy_of_homolysis_kj_per_mol": 349.3}
{"bond": "C-C", "radicals_formed": "[CH2]C(=O)F + [CH2]Cl", "enthalpy_of_homolysis_kj_per_mol": 350.4}
{"bond": "C-C", "radicals_formed": "O=[C]F + [CH2]CCl", "enthalpy_of_homolysis_kj_per_mol": 397.6}
{"bond": "C-H", "radicals_formed": "O=C(F)[CH]CCl + [H] (hydrogen atom)", "enthalpy_of_homolysis_kj_per_mol": 398.5}
{"bond": "C-H", "radicals_formed": "O=C(F)C[CH]Cl + [H] (hydrogen atom)", "enthalpy_of_homolysis_kj_per_mol": 410.3}
{"bond": "C-F", "radicals_formed": "O=[C]CCCl + [F] (fluorine atom)", "enthalpy_of_homolysis_kj_per_mol": 507.5}

**O=CCOC[SiH3]**

{"bond": "C-O", "radicals_formed": "[CH2]C=O + [O]C[SiH3]", "enthalpy_of_homolysis_kj_per_mol": 289.8}
{"bond": "C-C", "radicals_formed": "[CH]=O (formyl radical) + [CH2]OC[SiH3]", "enthalpy_of_homolysis_kj_per_mol": 328.3}
{"bond": "C-O", "radicals_formed": "[O]CC=O + [CH2][SiH3]", "enthalpy_of_homolysis_kj_per_mol": 330.1}
{"bond": "C-Si", "radicals_formed": "[CH2]OCC=O + [SiH3]", "enthalpy_of_homolysis_kj_per_mol": 330.2}
{"bond": "C-H", "radicals_formed": "O=C[CH]OC[SiH3] + [H] (hydrogen atom)", "enthalpy_of_homolysis_kj_per_mol": 348.3}
{"bond": "C-H", "radicals_formed": "O=[C]COC[SiH3] + [H] (hydrogen atom)", "enthalpy_of_homolysis_kj_per_mol": 371.1}
{"bond": "C-H", "radicals_formed": "O=CCO[CH][SiH3] + [H] (hydrogen atom)", "enthalpy_of_homolysis_kj_per_mol": 380.0}
{"bond": "Si-H", "radicals_formed": "O=CCOC[SiH2] + [H] (hydrogen atom)", "enthalpy_of_homolysis_kj_per_mol": 388.3}

**CC(C)(C)CCCCN**

{"bond": "C-C", "radicals_formed": "[CH2]CCC(C)(C)C + [CH2]N", "enthalpy_of_homolysis_kj_per_mol": 341.7}
{"bond": "C-N", "radicals_formed": "[CH2]CCCC(C)(C)C + [NH2] (amino radical)", "enthalpy_of_homolysis_kj_per_mol": 356.1}
{"bond": "C-C", "radicals_formed": "C[C](C)C (tert-butyl radical) + [CH2]CCCN", "enthalpy_of_homolysis_kj_per_mol": 358.3}
{"bond": "C-C", "radicals_formed": "[CH3] (methyl radical) + C[C](C)CCCCN", "enthalpy_of_homolysis_kj_per_mol": 363.3}
{"bond": "C-C", "radicals_formed": "[CH2]CC(C)(C)C + [CH2]CN", "enthalpy_of_homolysis_kj_per_mol": 369.0}
{"bond": "C-C", "radicals_formed": "[CH2]C(C)(C)C + [CH2]CCN", "enthalpy_of_homolysis_kj_per_mol": 369.7}
{"bond": "C-H", "radicals_formed": "CC(C)(C)CCC[CH]N + [H] (hydrogen atom)", "enthalpy_of_homolysis_kj_per_mol": 384.7}
{"bond": "C-H", "radicals_formed": "CC(C)(C)C[CH]CCN + [H] (hydrogen atom)", "enthalpy_of_homolysis_kj_per_mol": 410.4}
{"bond": "C-H", "radicals_formed": "CC(C)(C)CC[CH]CN + [H] (hydrogen atom)", "enthalpy_of_homolysis_kj_per_mol": 414.9}
{"bond": "C-H", "radicals_formed": "CC(C)(C)[CH]CCCN + [H] (hydrogen atom)", "enthalpy_of_homolysis_kj_per_mol": 415.1}
{"bond": "N-H", "radicals_formed": "CC(C)(C)CCCC[NH] + [H] (hydrogen atom)", "enthalpy_of_homolysis_kj_per_mol": 415.4}
{"bond": "C-H", "radicals_formed": "[CH2]C(C)(C)CCCCN + [H] (hydrogen atom)", "enthalpy_of_homolysis_kj_per_mol": 428.2}

**NC1(C(F)(F)F)CCC1**

{"bond": "C-N", "radicals_formed": "[NH2] (amino radical) + FC(F)(F)[C]1CCC1", "enthalpy_of_homolysis_kj_per_mol": 379.8}
{"bond": "C-C", "radicals_formed": "N[C]1CCC1 + F[C](F)F", "enthalpy_of_homolysis_kj_per_mol": 402.7}
{"bond": "C-H", "radicals_formed": "NC1(C(F)(F)F)C[CH]C1 + [H] (hydrogen atom)", "enthalpy_of_homolysis_kj_per_mol": 420.9}
{"bond": "C-H", "radicals_formed": "NC1(C(F)(F)F)[CH]CC1 + [H] (hydrogen atom)", "enthalpy_of_homolysis_kj_per_mol": 427.3}
{"bond": "N-H", "radicals_formed": "[NH]C1(C(F)(F)F)CCC1 + [H] (hydrogen atom)", "enthalpy_of_homolysis_kj_per_mol": 429.1}
{"bond": "C-F", "radicals_formed": "NC1([C](F)F)CCC1 + [F] (fluorine atom)", "enthalpy_of_homolysis_kj_per_mol": 534.4}